**Computed enthalpies of isomers (gas phase, 298.15 K)**

C7H10O (±1.5 kJ/mol)

| isomer | ΔH relative to the lowest isomer listed (kJ/mol) |
| --- | --- |
| C=C[C@@H]1C[C@H]1C(C)=O | 0 |
| CC(=O)/C=C/C1CC1 | 5 |
| C=C(C)[C@@H]1C[C@H]1C=O | 17 |
| C#CC[C@@H]1C[C@H]1OC | 182 |

C17H17N (±1.2 kJ/mol)

| isomer | ΔH relative to the lowest isomer listed (kJ/mol) |
| --- | --- |
| C=C(/C=C/c1ccc(N)cc1)Cc1ccccc1 | 0 |
| C=C(/C=C\c1ccc(N)cc1)Cc1ccccc1 | 17 |

C15H17NOS (±1.2 kJ/mol)

| isomer | ΔH relative to the lowest isomer listed (kJ/mol) |
| --- | --- |
| O=C(N[C@@]12CCC[C@@H]1CC2)c1cccc2c1CS2 | 0 |
| O=C(N[C@@]12CCC[C@H]1CC2)c1cccc2c1CS2 | 98 |

C10H18O3S3 (±1.1 kJ/mol)

| isomer | ΔH relative to the lowest isomer listed (kJ/mol) |
| --- | --- |
| CC(C)(C)[C@@]12CCS[C@@H]1O[C@@H](S(C)(=O)=O)S2 | 0 |
| CC(C)(C)[C@@]12CCS[C@@H]1O[C@H](S(C)(=O)=O)S2 | 3 |
| CC(C)(C)[C@@]12CCS[C@H]1O[C@H](S(C)(=O)=O)S2 | 80 |
| CC(C)(C)[C@@]12CCS[C@H]1O[C@@H](S(C)(=O)=O)S2 | 98 |

C9H14N2O3 (±1 kJ/mol)

| isomer | ΔH relative to the lowest isomer listed (kJ/mol) |
| --- | --- |
| CC(=O)N[C@@H]1C(=O)NC(=O)[C@H]1C(C)C | 0 |
| CC(=O)N[C@@H]1C(=O)NC(=O)[C@@H]1C(C)C | 0 |

C9H17ClO (±2 kJ/mol)

| isomer | ΔH relative to the lowest isomer listed (kJ/mol) |
| --- | --- |
| CC(C)(C)[C@@]1(Cl)CC[C@H](O)C1 | 0 |
| CC(=O)CCC[C@@H](Cl)C(C)C | 0 |
| CC(C)(C)[C@@H]1CCC[C@@H](Cl)O1 | 2 |
| CC(=O)C[C@@H](Cl)CCC(C)C | 2 |
| COC[C@H]1CC[C@H](CCl)CC1 | 46 |
| CO[C@@H]1CC[C@]1(Cl)C(C)(C)C | 122 |

C7H8S (±1.5 kJ/mol)

| isomer | ΔH relative to the lowest isomer listed (kJ/mol) |
| --- | --- |
| Cc1ccccc1S | 0 |
| CC#C/C=C\C=C\S | 248 |
| C#CC(=C)/C=C/SC | 279 |
| C#C/C=C/C(=C)SC | 280 |
| C#CC[C@@H]1C=C1SC | 417 |

C5H11NS (±0.7 kJ/mol)

| isomer | ΔH relative to the lowest isomer listed (kJ/mol) |
| --- | --- |
| CS[C@@H]1CC[C@H]1N | 0 |
| CS[C@@H]1CC[C@@H]1N | 0 |